Computed reaction energies (isolated molecules, 298.15 K, ±3 kJ/mol)

{"reaction": "O=[N+]([O-])c1sc(O)nc1Br + water, O = Oc1nc(Br)cs1 + nitric acid, O[N+](=O)[O-]", "type": "reverse of the nitration of the aromatic ring with nitric acid", "heat_of_reaction_kj_per_mol": 91.1, "delta_g_kj_per_mol": 85.4, "log10_k": -15.0}
{"reaction": "Oc1nc(Br)c(Cl)s1 + hydrogen chloride, Cl = Oc1nc(Br)cs1 + chlorine, ClCl", "type": "reverse of the chlorination of the aromatic ring", "heat_of_reaction_kj_per_mol": 99.4, "delta_g_kj_per_mol": 97.8, "log10_k": -17.1}
{"reaction": "Oc1nc(Cl)cs1 + hydrogen bromide, Br = Oc1nc(Br)cs1 + hydrogen chloride, Cl", "type": "reverse of the exchange of bromine for chlorine", "heat_of_reaction_kj_per_mol": -3.9, "delta_g_kj_per_mol": -3.9, "log10_k": 0.7}
{"reaction": "CC(C)CCCC(O)O = CC(C)CCCC=O + water, O", "type": "reverse of the hydration of the carbonyl group", "heat_of_reaction_kj_per_mol": 28.7, "delta_g_kj_per_mol": -19.4, "log10_k": 3.4}
{"reaction": "CC(C)CCCC(=O)O + water, O = CC(C)CCCC=O + hydrogen peroxide, OO", "type": "reverse of the oxidation of the C(=O)-H group with hydrogen peroxide", "heat_of_reaction_kj_per_mol": 371.7, "delta_g_kj_per_mol": 364.8, "log10_k": -63.9}
{"reaction": "CC(C)CCCCO = CC(C)CCCC=O + hydrogen, [H][H]", "type": "reverse of the hydrogenation of the C=O bond", "heat_of_reaction_kj_per_mol": 67.4, "delta_g_kj_per_mol": 31.1, "log10_k": -5.5}
{"reaction": "CC(C)CCCC=NO + water, O = CC(C)CCCC=O + hydroxylamine, NO", "type": "reverse of the oxime formation", "heat_of_reaction_kj_per_mol": 52.4, "delta_g_kj_per_mol": 45.8, "log10_k": -8.0}
{"reaction": "ClCSc1cnncn1 + hydrogen chloride, Cl = CSc1cnncn1 + chlorine, ClCl", "type": "reverse of the chlorination of a saturated carbon", "heat_of_reaction_kj_per_mol": 102.8, "delta_g_kj_per_mol": 100.1, "log10_k": -17.5}
{"reaction": "CS(=O)c1cnncn1 + water, O = CSc1cnncn1 + hydrogen peroxide, OO", "type": "reverse of the oxidation of the sulfur atom with hydrogen peroxide", "heat_of_reaction_kj_per_mol": 185.0, "delta_g_kj_per_mol": 179.4, "log10_k": -31.4}
{"reaction": "CSc1ncnnc1[N+](=O)[O-] + water, O = CSc1cnncn1 + nitric acid, O[N+](=O)[O-]", "type": "reverse of the nitration of the aromatic ring with nitric acid", "heat_of_reaction_kj_per_mol": 86.3, "delta_g_kj_per_mol": 82.0, "log10_k": -14.4}
{"reaction": "CSc1ncnnc1Cl + hydrogen chloride, Cl = CSc1cnncn1 + chlorine, ClCl", "type": "reverse of the chlorination of the aromatic ring", "heat_of_reaction_kj_per_mol": 121.5, "delta_g_kj_per_mol": 118.4, "log10_k": -20.7}
{"reaction": "NCC(N)C(F)F + 2 water, O = NC(C[N+](=O)[O-])C(F)F + 3 hydrogen, [H][H]", "type": "reverse of the reduction of the nitro group with hydrogen", "heat_of_reaction_kj_per_mol": 437.0, "delta_g_kj_per_mol": 423.1, "log10_k": -74.1}
{"reaction": "NC(C(F)F)C(Cl)[N+](=O)[O-] + hydrogen chloride, Cl = NC(C[N+](=O)[O-])C(F)F + chlorine, ClCl", "type": "reverse of the chlorination of a saturated carbon", "heat_of_reaction_kj_per_mol": 94.2, "delta_g_kj_per_mol": 91.4, "log10_k": -16.0}
{"reaction": "CC(N)C[N+](=O)[O-] + FCF = NC(C[N+](=O)[O-])C(F)F + methane, C", "type": "reverse of the exchange of groups with methane", "heat_of_reaction_kj_per_mol": -33.1, "delta_g_kj_per_mol": -26.8, "log10_k": 4.7}
{"reaction": "CC(F)F + NCC[N+](=O)[O-] = NC(C[N+](=O)[O-])C(F)F + methane, C", "type": "reverse of the exchange of groups with methane", "heat_of_reaction_kj_per_mol": -12.6, "delta_g_kj_per_mol": -2.6, "log10_k": 0.5}
{"reaction": "COC(=O)C(Br)C(O)Cl + hydrogen chloride, Cl = COC(=O)C(Br)CO + chlorine, ClCl", "type": "reverse of the chlorination of a saturated carbon", "heat_of_reaction_kj_per_mol": 135.8, "delta_g_kj_per_mol": 131.5, "log10_k": -23.0}
{"reaction": "methanol, CO + COC(=O)C(C)Br = COC(=O)C(Br)CO + methane, C", "type": "reverse of the exchange of groups with methane", "heat_of_reaction_kj_per_mol": -29.2, "delta_g_kj_per_mol": -19.3, "log10_k": 3.4}
{"reaction": "COC(=O)C(Cl)(Br)CO + hydrogen chloride, Cl = COC(=O)C(Br)CO + chlorine, ClCl", "type": "reverse of the chlorination of a saturated carbon", "heat_of_reaction_kj_per_mol": 98.4, "delta_g_kj_per_mol": 94.5, "log10_k": -16.5}
{"reaction": "COC(=O)C(N)CO + hydrogen bromide, Br = COC(=O)C(Br)CO + ammonia, N", "type": "reverse of the exchange of bromine for amino", "heat_of_reaction_kj_per_mol": -4.6, "delta_g_kj_per_mol": -6.1, "log10_k": 1.1}
{"reaction": "CC(=O)NC(C)O + hydrogen chloride, Cl = CC(=O)NC(C)Cl + water, O", "type": "reverse of the exchange of chlorine for hydroxyl", "heat_of_reaction_kj_per_mol": 1.6, "delta_g_kj_per_mol": -2.9, "log10_k": 0.5}
{"reaction": "C=CNC(C)=O + hydrogen chloride, Cl = CC(=O)NC(C)Cl", "type": "reverse of the loss of hydrogen chloride", "heat_of_reaction_kj_per_mol": -62.1, "delta_g_kj_per_mol": -18.6, "log10_k": 3.3}
{"reaction": "CC(=O)NC(C)(Cl)Cl + hydrogen chloride, Cl = CC(=O)NC(C)Cl + chlorine, ClCl", "type": "reverse of the chlorination of a saturated carbon", "heat_of_reaction_kj_per_mol": 101.9, "delta_g_kj_per_mol": 97.3, "log10_k": -17.0}
{"reaction": "ethane, CC + CC(Cl)NC=O = CC(=O)NC(C)Cl + methane, C", "type": "reverse of the exchange of groups with methane", "heat_of_reaction_kj_per_mol": -38.8, "delta_g_kj_per_mol": -38.4, "log10_k": 6.7}